Vibrations (calculated, gas phase, harmonic)

NS(=O)(=O)[C@@H](C(=O)c1ccncn1)C(=O)[C@H]1CCCCS1, C12H15N3O4S2

Frequencies (harmonic, cm-1): 16, 28, 44, 57, 66, 92, 99, 139, 147, 154, 161, 192, 202, 226, 274, 279, 306, 320, 354, 366, 374, 392, 411, 441, 462, 493, 501, 515, 544, 588, 648, 664, 692, 697, 702, 715, 764, 799, 813, 830, 852, 866, 869, 899, 924, 939, 973, 986, 988, 1008, 1023, 1025, 1042, 1084, 1087, 1104, 1106, 1130, 1143, 1175, 1182, 1195, 1212, 1231, 1250, 1254, 1278, 1293, 1321, 1328, 1344, 1358, 1381, 1397, 1402, 1424, 1425, 1470, 1482, 1489, 1500, 1501, 1596, 1604, 1624, 1747, 1768, 3023, 3033, 3035, 3047, 3072, 3080, 3082, 3087, 3103, 3114, 3188, 3198, 3230, 3464, 3591
Zero-point energy: 724.9 kJ/mol
Entropy at 298.15 K (vibrations below 60 cm^-1 counted as 60): 606.0 J/(mol K)
Rotational constants (GHz): 0.442, 0.179, 0.146

Nc1nc(OC(F)(F)F)ns1, C3H2F3N3OS

Frequencies (harmonic, cm-1): 37, 80, 133, 220, 275, 286, 347, 354, 414, 420, 449, 542, 602, 624, 632, 680, 724, 733, 744, 871, 919, 1050, 1140, 1249, 1257, 1292, 1339, 1411, 1545, 1590, 1658, 3598, 3722
Zero-point energy: 185.0 kJ/mol
Entropy at 298.15 K (vibrations below 60 cm^-1 counted as 60): 405.1 J/(mol K)
Rotational constants (GHz): 2.606, 0.548, 0.492

O=C(ON[C@@H]1CCC[C@@H]1Cl)Oc1nnon1, C7H9ClN4O4

Frequencies (harmonic, cm-1): 24, 32, 36, 68, 75, 87, 115, 144, 189, 243, 280, 331, 337, 368, 460, 504, 549, 618, 641, 652, 694, 697, 729, 757, 771, 802, 817, 854, 905, 914, 937, 950, 978, 986, 1025, 1050, 1056, 1085, 1119, 1130, 1153, 1214, 1228, 1248, 1256, 1282, 1301, 1308, 1326, 1338, 1347, 1360, 1387, 1484, 1488, 1495, 1515, 1519, 1620, 1872, 3048, 3062, 3069, 3082, 3118, 3129, 3138, 3140, 3469
Zero-point energy: 478.5 kJ/mol
Entropy at 298.15 K (vibrations below 60 cm^-1 counted as 60): 513.2 J/(mol K)
Rotational constants (GHz): 1.281, 0.195, 0.189

O=C(ON[C@@H]1CCC[C@H]1Cl)Oc1nnon1, C7H9ClN4O4

Frequencies (harmonic, cm-1): 21, 31, 32, 53, 75, 89, 121, 164, 214, 225, 276, 334, 351, 382, 448, 460, 523, 628, 654, 694, 701, 713, 758, 770, 774, 800, 821, 867, 889, 914, 927, 943, 952, 1008, 1039, 1048, 1056, 1069, 1093, 1122, 1135, 1202, 1219, 1253, 1272, 1283, 1304, 1318, 1327, 1328, 1349, 1361, 1377, 1482, 1493, 1495, 1510, 1519, 1618, 1831, 3042, 3068, 3080, 3117, 3123, 3128, 3132, 3138, 3428
Zero-point energy: 478.3 kJ/mol
Entropy at 298.15 K (vibrations below 60 cm^-1 counted as 60): 512.0 J/(mol K)
Rotational constants (GHz): 1.065, 0.221, 0.207

CC(C)CNC(=O)c1cccc(Br)c1, C11H14BrNO

Frequencies (harmonic, cm-1): 26, 40, 51, 71, 103, 139, 185, 224, 237, 253, 274, 288, 310, 328, 374, 408, 424, 450, 484, 493, 573, 660, 690, 728, 757, 820, 828, 840, 906, 932, 935, 942, 968, 984, 1005, 1014, 1052, 1095, 1117, 1159, 1176, 1183, 1190, 1206, 1281, 1300, 1319, 1334, 1345, 1383, 1401, 1412, 1425, 1443, 1476, 1495, 1501, 1506, 1512, 1519, 1557, 1614, 1642, 1732, 3022, 3026, 3042, 3056, 3095, 3101, 3110, 3114, 3117, 3195, 3198, 3213, 3219, 3656
Zero-point energy: 605.8 kJ/mol
Entropy at 298.15 K (vibrations below 60 cm^-1 counted as 60): 510.7 J/(mol K)
Rotational constants (GHz): 1.004, 0.199, 0.177